# Computed geometry of CC(C)(C)C[Si](C)(C)c1nnon1, C8H17N3OSi (gas phase, Å, at the energy minimum)

30
CC(C)(C)C[Si](C)(C)c1nnon1
C -1.86 -1.18 -2.07
C -1.28 -0.77 -0.72
C -1.61 -1.86 0.30
C -1.91 0.55 -0.29
C 0.25 -0.63 -0.87
Si 1.31 0.14 0.47
C 1.01 -0.44 2.21
C 3.10 -0.08 -0.03
C 1.00 2.00 0.49
N 0.30 2.70 1.48
N 0.28 3.91 1.16
O 0.96 4.06 -0.05
N 1.39 2.83 -0.44
H -1.42 -2.11 -2.42
H -2.94 -1.33 -2.00
H -1.68 -0.41 -2.82
H -2.69 -1.98 0.38
H -1.23 -1.61 1.29
H -1.18 -2.81 0.00
H -1.65 1.36 -0.98
H -1.59 0.85 0.71
H -3.00 0.46 -0.27
H 0.46 -0.02 -1.76
H 0.68 -1.61 -1.09
H 1.09 -1.52 2.28
H 1.76 0.00 2.88
H 0.03 -0.14 2.57
H 3.76 0.40 0.69
H 3.36 -1.14 -0.08
H 3.28 0.36 -1.01

Rotational constants (GHz): 0.949, 0.494, 0.421